# Electron affinities of radicals, calculated (isolated molecules, 298.15 K, ±2 kJ/mol)

{"radical": "CC(C)c1oc(F)cc1C([NH])=O", "anion": "CC(C)c1oc(F)cc1C([NH-])=O", "electron_affinity_kj_per_mol": 307.9}
{"radical": "CCc1cc(C(=O)OC)c([NH])o1", "anion": "CCc1cc(C(=O)OC)c([NH-])o1", "electron_affinity_kj_per_mol": 197.8}
{"radical": "CCc1cc(C)oc1C[O]", "anion": "CCc1cc(C)oc1C[O-]", "electron_affinity_kj_per_mol": 208.7}